Heats of reaction, computed (gas phase, 298.15 K, machine-learned potential, ±0.8 kcal/mol)

reaction: heat of reaction (kcal/mol)
- CSC1CCC1Cc1ccccc1 + chlorine, ClCl -> CSC1CCC1Cc1ccccc1Cl + hydrogen chloride, Cl: -30.2
- CSC1CCC1Cc1ccccc1 + methane, C -> CSC1CCC1C + toluene, Cc1ccccc1: 3.6
- CSC1CCC1Cc1ccccc1 + chlorine, ClCl -> CSC1CCC1Cc1ccc(Cl)cc1 + hydrogen chloride, Cl: -29.5
- CSC1CCC1Cc1ccccc1 + nitric acid, O[N+](=O)[O-] -> CSC1CCC1Cc1cccc([N+](=O)[O-])c1 + water, O: -31.0
- C[Si](C)(C)C1CCC1CCO + chlorine, ClCl -> C[Si](C)(C)C1CCC1(Cl)CCO + hydrogen chloride, Cl: -32.8
- C[Si](C)(C)C1CCC1CCO + hydrogen, [H][H] -> CCC(CCCO)[Si](C)(C)C: -29.5
- C[Si](C)(C)C1CCC1CCO -> C[Si](C)(C)C1CCC1CC=O + hydrogen, [H][H]: 16.3
- C[Si](C)(C)C1CCC1CCO + hydrogen, [H][H] -> CC(CCO)C(C)[Si](C)(C)C: -29.6
- C[Si](C)(C)C1CCC1F + chlorine, ClCl -> C[Si](C)(CCl)C1CCC1F + hydrogen chloride, Cl: -26.6
- C[Si](C)(C)C1CCC1F + chlorine, ClCl -> C[Si](C)(C)C1CC(Cl)C1F + hydrogen chloride, Cl: -31.6
- C[Si](C)(C)C1CCC1F + hydrogen, [H][H] -> C[Si](C)(C)CCCCF: -30.6
- C[Si](C)(C)C1CCC1F + hydrogen, [H][H] -> CCC(F)C[Si](C)(C)C: -36.0
- C[Si](C)(C)C1CCC1S + hydrogen, [H][H] -> C[Si](C)(C)CCCCS: -31.8
- C[Si](C)(C)C1CCC1S + chlorine, ClCl -> C[Si](C)(C)C1(Cl)CCC1S + hydrogen chloride, Cl: -32.6
- C[Si](C)(C)C1CCC1S + chlorine, ClCl -> C[Si](C)(C)C1C(S)CC1Cl + hydrogen chloride, Cl: -32.1
- C[Si](C)(C)C1CCC1S + hydrogen, [H][H] -> CCC(S)C[Si](C)(C)C: -33.8
- C[Si](C)(C)C1CCC1c1ccc(F)cc1 + chlorine, ClCl -> C[Si](C)(C)C1(Cl)CCC1c1ccc(F)cc1 + hydrogen chloride, Cl: -33.5
- C[Si](C)(C)C1CCC1c1ccc(F)cc1 + chlorine, ClCl -> C[Si](C)(C)C1CCC1c1ccc(F)c(Cl)c1 + hydrogen chloride, Cl: -27.0
- C[Si](C)(C)C1CCC1c1ccc(F)cc1 + nitric acid, O[N+](=O)[O-] -> C[Si](C)(C)C1CCC1c1ccc(F)cc1[N+](=O)[O-] + water, O: -26.9
- C[Si](C)(C)C1CCC1c1ccc(F)cc1 + chlorine, ClCl -> C[Si](C)(CCl)C1CCC1c1ccc(F)cc1 + hydrogen chloride, Cl: -26.0
- C[Si](C)(C)C1CCC1c1cccs1 + chlorine, ClCl -> C[Si](C)(C)C1CCC1c1ccc(Cl)s1 + hydrogen chloride, Cl: -25.7
- C[Si](C)(C)C1CCC1c1cccs1 + chlorine, ClCl -> C[Si](C)(C)C1CCC1c1sccc1Cl + hydrogen chloride, Cl: -29.3
- C[Si](C)(C)C1CCC1c1cccs1 + chlorine, ClCl -> C[Si](C)(CCl)C1CCC1c1cccs1 + hydrogen chloride, Cl: -25.8
- C[Si](C)(C)C1CCC1c1cccs1 + nitric acid, O[N+](=O)[O-] -> C[Si](C)(C)C1CCC1c1sccc1[N+](=O)[O-] + water, O: -29.7
- Cc1ccc(C2CCC2C(F)(F)F)cc1 + methane, C -> Cc1ccc(C2CCC2C)cc1 + fluoroform, FC(F)F: 9.4
- Cc1ccc(C2CCC2C(F)(F)F)cc1 + chlorine, ClCl -> Cc1ccc(C2CCC2C(F)(F)F)c(Cl)c1 + hydrogen chloride, Cl: -29.8
- Cc1ccc(C2CCC2C(F)(F)F)cc1 + nitric acid, O[N+](=O)[O-] -> Cc1ccc(C2CCC2C(F)(F)F)c([N+](=O)[O-])c1 + water, O: -28.6
- Cc1ccc(C2CCC2C(F)(F)F)cc1 + hydrogen, [H][H] -> Cc1ccc(CCCCC(F)(F)F)cc1: -32.2
- Cc1ccc(C2CCC2C=O)cc1 + hydrogen, [H][H] -> Cc1ccc(C2CCC2CO)cc1: -17.4
- Cc1ccc(C2CCC2C=O)cc1 + methane, C -> formaldehyde, C=O + Cc1ccc(C2CCC2C)cc1: 10.1
- Cc1ccc(C2CCC2C=O)cc1 + chlorine, ClCl -> Cc1ccc(C2CCC2C=O)c(Cl)c1 + hydrogen chloride, Cl: -29.9
- Cc1ccc(C2CCC2C=O)cc1 + methylamine, CN -> CN=CC1CCC1c1ccc(C)cc1 + water, O: -5.2